Calculated positions (Å) and forces (eV/Å, ±0.009), distorted molecules. Atoms in the order of the SMILES, hydrogens last

C=CCCC(=O)NCC(F)(F)F

Energy above the relaxed shape: 0.334 eV

C1: at (-0.275, -1.960, 1.642); force (0.391, -0.527, 0.074)
C2: at (0.948, -1.888, 1.079); force (-1.433, 0.823, 0.951)
C3: at (1.896, -0.775, 1.346); force (0.073, 0.860, 0.630)
C4: at (1.883, 0.269, 0.198); force (1.091, -2.096, -0.329)
C5: at (0.610, 0.975, 0.151); force (-1.699, 0.668, -0.712)
O6: at (0.092, 1.509, 1.112); force (0.169, -0.027, 0.112)
N7: at (0.007, 1.022, -1.093); force (-0.377, 0.493, 0.923)
C8: at (-1.293, 1.622, -1.248); force (0.847, 0.786, -1.829)
C9: at (-2.329, 0.616, -1.556); force (-2.220, -2.332, 0.910)
F10: at (-2.063, -0.164, -2.651); force (-0.119, 1.065, 1.068)
F11: at (-2.533, -0.269, -0.499); force (0.611, 1.062, -1.407)
F12: at (-3.540, 1.202, -1.736); force (1.028, -0.265, -0.283)
H13: at (-0.592, -1.259, 2.412); force (0.143, -0.032, -0.233)
H14: at (-0.964, -2.787, 1.436); force (0.332, 0.432, -0.115)
H15: at (1.214, -2.569, 0.320); force (0.309, -0.865, -0.733)
H16: at (1.609, -0.225, 2.280); force (0.316, -0.591, -0.737)
H17: at (2.920, -1.161, 1.451); force (-0.260, 0.173, 0.041)
H18: at (2.112, -0.268, -0.759); force (-0.191, 0.588, 0.631)
H19: at (2.655, 0.980, 0.384); force (0.629, 0.578, 0.038)
H20: at (0.402, 0.534, -1.860); force (0.254, -0.297, -0.378)
H21: at (-1.313, 2.333, -2.126); force (0.126, -0.589, 0.917)
H22: at (-1.570, 2.160, -0.363); force (-0.020, 0.092, 0.460)

C=C(C)[C@@H]1CC[C@H](O)CC1

Energy above the relaxed shape: 10.817 eV

C1: at (0.698, 3.020, 0.642); force (12.644, -8.129, 1.161)
C2: at (0.156, 1.982, 0.273); force (-7.699, -6.483, -0.926)
C3: at (-1.393, 2.312, 0.168); force (1.961, 3.970, -5.336)
C4: at (0.429, 0.351, 0.202); force (6.287, 8.718, -4.872)
C5: at (0.225, -0.028, -1.355); force (1.473, -0.164, 2.626)
C6: at (0.822, -1.501, -1.470); force (5.268, 11.416, 23.894)
C7: at (0.149, -2.240, -0.386); force (1.229, -6.907, -3.373)
O8: at (-1.230, -2.554, -0.717); force (-0.050, 0.717, 1.624)
C9: at (0.451, -1.728, 0.892); force (-9.148, -0.220, 4.581)
C10: at (-0.187, -0.364, 1.215); force (-3.192, -2.772, -1.839)
H11: at (2.044, 2.722, 0.992); force (-3.422, 1.195, -1.055)
H12: at (0.528, 3.872, 0.817); force (-3.056, 11.512, 2.078)
H13: at (-1.689, 3.435, 0.406); force (1.124, -2.018, -0.608)
H14: at (-2.095, 1.832, 0.648); force (-2.928, -3.303, 3.185)
H15: at (-1.741, 2.143, -0.938); force (0.646, 0.502, 1.624)
H16: at (1.760, 0.440, 0.367); force (-3.575, -0.695, -0.272)
H17: at (-0.819, 0.105, -1.472); force (-1.293, -0.838, -0.492)
H18: at (0.638, 0.742, -2.023); force (0.514, -0.437, 0.467)
H19: at (1.953, -1.377, -1.270); force (-1.855, -0.502, -0.260)
H20: at (0.665, -1.727, -2.203); force (-5.030, -8.783, -25.112)
H21: at (0.613, -3.411, -0.499); force (-0.480, 2.832, 0.746)
H22: at (-1.582, -3.031, 0.079); force (0.474, 0.707, -1.222)
H23: at (1.296, -1.838, 1.301); force (7.137, -0.298, 1.794)
H24: at (-0.106, -2.318, 1.715); force (0.331, -0.317, -1.323)
H25: at (0.034, 0.056, 2.130); force (0.323, 0.394, 2.226)
H26: at (-1.359, -0.393, 1.011); force (2.319, -0.095, 0.684)

COC[C@](N)(Br)C#N

Energy above the relaxed shape: 2.483 eV

C1: at (-1.099, 1.076, 1.864); force (1.355, 0.257, -1.902)
O2: at (-0.085, 0.361, 1.104); force (1.014, 0.936, 7.957)
C3: at (-0.291, 0.325, -0.133); force (-8.304, 2.366, -4.653)
C4: at (0.630, -0.399, -0.787); force (7.109, -4.481, -7.427)
N5: at (0.973, -1.638, -0.240); force (-3.069, 2.737, 4.957)
Br6: at (2.276, 0.777, -1.073); force (0.939, 0.679, 0.390)
C7: at (0.490, -0.682, -2.348); force (-3.912, -1.216, -2.138)
N8: at (0.014, -1.048, -3.415); force (2.632, 1.805, 4.782)
H9: at (-0.741, 1.319, 2.819); force (0.557, -0.557, 1.424)
H10: at (-2.059, 0.606, 1.847); force (-0.406, -0.474, -0.036)
H11: at (-1.104, 2.029, 1.384); force (-0.762, 0.845, -0.504)
H12: at (-0.608, 1.296, -0.679); force (0.898, -1.074, 0.865)
H13: at (-1.161, -0.362, -0.351); force (-0.467, 0.541, 0.044)
H14: at (1.171, -1.476, 0.785); force (-0.366, -0.541, -1.575)
H15: at (1.626, -2.199, -0.608); force (2.782, -1.823, -2.185)

Nc1ccncn1

Energy above the relaxed shape: 5.111 eV

N1: at (-1.697, -0.154, -1.255); force (-3.272, 2.518, -4.309)
C2: at (-0.803, 0.003, -0.396); force (13.250, 5.659, 3.641)
C3: at (0.124, -0.997, 0.487); force (-18.208, -2.742, -9.030)
C4: at (1.119, -0.621, 0.985); force (12.031, -1.333, 9.075)
N5: at (1.718, 0.505, 0.798); force (2.966, 0.622, 0.474)
C6: at (1.191, 1.299, -0.052); force (-2.388, 2.697, -0.082)
N7: at (-0.091, 1.302, -0.598); force (0.012, -3.626, 1.000)
H8: at (-2.256, -0.717, -0.811); force (-5.021, -4.889, 1.627)
H9: at (-2.252, 0.708, -1.461); force (1.245, -0.723, -0.229)
H10: at (-0.563, -1.812, 0.596); force (0.956, -1.250, 0.734)
H11: at (1.622, -1.513, 1.756); force (-0.921, 2.809, -1.942)
H12: at (1.806, 2.197, -0.102); force (-0.653, 0.257, -0.957)

Cc1nccc(C(=O)O)n1

Energy above the relaxed shape: 0.706 eV

C1: at (-0.107, -1.778, -1.855); force (-0.023, -0.004, 0.007)
C2: at (-0.376, -0.670, -0.890); force (0.057, -0.043, -0.022)
N3: at (-1.591, -0.113, -0.907); force (0.230, 0.297, 0.419)
C4: at (-1.826, 0.858, -0.025); force (0.606, 1.525, 1.831)
C5: at (-0.894, 1.388, 0.969); force (1.981, -8.495, -7.679)
C6: at (0.349, 0.650, 0.821); force (-1.425, 1.731, 1.061)
C7: at (1.474, 1.020, 1.752); force (0.140, -0.185, -0.129)
O8: at (1.371, 1.881, 2.580); force (-0.004, 0.047, 0.052)
O9: at (2.582, 0.304, 1.566); force (0.087, -0.037, -0.002)
N10: at (0.610, -0.323, -0.054); force (-0.448, 0.351, 0.159)
H11: at (-0.697, -1.639, -2.756); force (0.004, 0.002, 0.003)
H12: at (-0.399, -2.727, -1.404); force (0.002, 0.002, -0.003)
H13: at (0.951, -1.827, -2.094); force (0.007, 0.004, -0.001)
H14: at (-2.813, 1.301, -0.053); force (-0.119, -0.100, -0.156)
H15: at (-1.048, 2.081, 1.598); force (-1.106, 4.867, 4.413)
H16: at (2.391, -0.312, 0.837); force (0.012, 0.037, 0.050)

C[S@](=O)CC(=O)/C=C(/O)c1ccc(C#N)cc1

Energy above the relaxed shape: 5.026 eV

C1: at (-4.760, -2.075, -1.062); force (-0.855, -0.734, -1.705)
S2: at (-3.180, -2.141, -0.278); force (-0.514, 2.104, 2.004)
O3: at (-3.519, -1.875, 1.186); force (0.825, -0.509, -1.454)
C4: at (-2.622, -0.484, -0.990); force (-1.450, 1.114, 3.575)
C5: at (-1.189, -0.102, -0.670); force (-12.826, -3.295, 15.389)
O6: at (-0.449, -0.043, -1.420); force (14.283, 2.005, -14.752)
C7: at (-0.889, -0.103, 0.866); force (-5.081, -1.165, -5.295)
C8: at (0.217, 0.294, 1.296); force (5.037, 2.790, 6.194)
O9: at (0.255, 0.502, 2.718); force (1.200, -0.031, -0.970)
C10: at (1.601, 0.694, 0.819); force (-6.300, -8.857, -4.030)
C11: at (2.179, 1.725, 1.161); force (7.019, 10.035, 3.956)
C12: at (3.572, 2.087, 0.616); force (-6.841, -3.850, 1.225)
C13: at (3.954, 1.165, -0.273); force (4.160, 0.858, -2.233)
C14: at (5.247, 1.542, -0.869); force (5.178, 0.391, -2.387)
N15: at (6.347, 1.782, -1.351); force (-5.391, -1.054, 2.323)
C16: at (3.354, -0.028, -0.754); force (-4.871, 5.683, 7.111)
C17: at (2.110, -0.207, -0.163); force (1.310, -2.376, -2.069)
H18: at (-4.585, -2.209, -2.156); force (-0.124, 0.315, 0.590)
H19: at (-5.396, -1.178, -0.884); force (0.826, -0.597, 0.206)
H20: at (-5.278, -3.002, -0.773); force (0.061, 0.476, 0.216)
H21: at (-2.726, -0.556, -2.008); force (-0.441, 0.043, -2.500)
H22: at (-3.283, 0.330, -0.488); force (0.595, -1.564, -0.986)
H23: at (-1.759, -0.343, 1.444); force (0.001, -0.012, 0.641)
H24: at (-0.586, 0.303, 3.120); force (-0.468, -0.148, -0.147)
H25: at (1.837, 2.418, 1.996); force (0.012, -1.097, -1.368)
H26: at (4.006, 2.936, 0.942); force (1.708, 2.380, 0.624)
H27: at (3.818, -0.496, -1.424); force (3.134, -4.218, -5.186)
H28: at (1.622, -1.147, -0.540); force (-0.187, 1.312, 1.027)

COc1ccc(C(=O)/C=C/[C@H](O)P(C)C)cc1

Energy above the relaxed shape: 7.456 eV

C1: at (5.252, 0.983, -2.878); force (-5.517, -2.602, 2.392)
O2: at (4.807, 1.944, -1.884); force (-0.809, -1.601, -0.347)
C3: at (3.743, 1.488, -1.195); force (-3.894, 1.120, 2.129)
C4: at (2.883, 0.409, -1.344); force (4.972, -1.972, -3.726)
C5: at (1.815, 0.177, -0.521); force (-1.422, -7.199, -4.595)
C6: at (1.324, 1.014, 0.308); force (1.966, 3.741, 3.526)
C7: at (0.196, 0.832, 1.092); force (-5.668, 2.212, 5.207)
O8: at (-0.282, 1.725, 1.925); force (2.195, -1.803, -2.742)
C9: at (-0.592, -0.397, 1.117); force (1.345, -4.858, -2.425)
C10: at (-1.800, -0.707, 1.671); force (3.023, 0.839, 0.871)
C11: at (-2.452, -2.012, 1.815); force (3.647, 2.940, -10.955)
O12: at (-1.630, -3.039, 1.307); force (-0.044, -0.872, -0.545)
P13: at (-3.953, -1.834, 0.768); force (1.449, -6.362, -3.962)
C14: at (-4.850, -0.692, 1.448); force (-6.676, 7.456, 5.528)
C15: at (-3.425, -1.087, -0.820); force (-8.901, 2.805, 2.226)
C16: at (2.216, 2.128, 0.598); force (-10.622, 0.031, 6.177)
C17: at (3.121, 2.389, -0.177); force (11.484, 3.890, -7.408)
H18: at (4.514, 0.746, -3.681); force (0.274, 0.539, 0.786)
H19: at (5.548, 0.048, -2.414); force (-0.259, -0.178, 0.338)
H20: at (6.042, 1.354, -3.240); force (5.859, 3.072, -3.000)
H21: at (3.278, -0.376, -2.134); force (-1.464, 1.233, 1.760)
H22: at (1.247, -0.857, -0.758); force (1.291, 2.566, 0.551)
H23: at (-0.005, -1.343, 0.588); force (-1.796, 2.333, 1.361)
H24: at (-2.164, 0.074, 2.279); force (-0.983, 0.932, 0.435)
H25: at (-2.719, -2.234, 2.645); force (-3.357, -2.098, 10.454)
H26: at (-2.179, -3.813, 1.069); force (0.256, 0.708, 0.250)
H27: at (-5.228, -0.896, 2.521); force (0.881, -0.558, -1.303)
H28: at (-5.958, -0.398, 1.070); force (2.694, -0.971, -0.086)
H29: at (-4.397, 0.320, 1.692); force (-0.173, -0.767, -0.833)
H30: at (-2.769, -1.621, -1.173); force (6.772, -5.609, -3.925)
H31: at (-3.039, -0.175, -0.602); force (0.929, 3.081, 0.153)
H32: at (-4.343, -1.047, -1.575); force (1.904, 0.025, 1.820)
H33: at (1.650, 2.866, 1.312); force (1.763, -1.157, -1.195)
H34: at (3.733, 3.350, -0.275); force (-1.116, -0.915, 1.082)

CC(C)[C@H]1CC(=O)OC1=O

Energy above the relaxed shape: 1.576 eV

C1: at (-0.413, 1.553, 1.416); force (-1.333, 4.588, -3.591)
C2: at (-0.717, 0.729, 0.174); force (-3.749, -1.896, 2.371)
C3: at (-1.443, -0.596, 0.698); force (0.107, -0.293, -0.761)
C4: at (0.445, 0.407, -0.709); force (-1.870, 2.366, -0.517)
C5: at (1.473, -0.454, -0.115); force (2.709, 2.163, -2.947)
C6: at (1.413, -1.702, -0.874); force (0.597, -2.989, -0.210)
O7: at (2.030, -2.722, -0.620); force (-1.245, 1.688, -0.829)
O8: at (0.499, -1.593, -1.928); force (1.195, -0.251, 1.040)
C9: at (-0.073, -0.300, -1.914); force (3.816, -2.958, 3.494)
O10: at (-0.806, -0.035, -2.730); force (-4.060, 2.188, -4.169)
H11: at (0.006, 2.630, 1.024); force (-0.908, -2.359, 1.123)
H12: at (-1.272, 1.768, 2.058); force (-0.011, -0.192, -0.431)
H13: at (0.300, 1.147, 1.971); force (3.160, -1.772, 2.455)
H14: at (-1.574, 1.204, -0.310); force (0.703, 0.384, -0.758)
H15: at (-0.756, -1.167, 1.258); force (1.173, -0.505, 1.183)
H16: at (-1.671, -1.381, -0.077); force (-0.455, 1.274, 0.276)
H17: at (-2.285, -0.428, 1.405); force (0.376, 0.153, -0.962)
H18: at (0.685, 1.408, -1.065); force (1.065, -0.055, -0.071)
H19: at (2.476, 0.040, -0.283); force (-0.749, -0.809, -0.109)
H20: at (1.473, -0.572, 0.883); force (-0.521, -0.726, 3.415)